## Conformers, calculated (gas phase, atoms numbered as in the SMILES, hydrogens last, ±0.1 kcal/mol)

### CS(=O)(=O)c1ccc2nc(CO)[nH]c2c1

conformer,shape,energy above the lowest (kcal/mol)
1,C1-S2-C5-C6 82°; N9-C10-C11-O12 -170°; C10-C11-O12-H23 -171°,0.00
2,C1-S2-C5-C6 -80°; N9-C10-C11-O12 -153°; C10-C11-O12-H23 76°,0.16
3,C1-S2-C5-C6 -85°; N9-C10-C11-O12 155°; C10-C11-O12-H23 -79°,0.26

### CS(=O)(=O)c1ccc2nc(O)[nH]c2c1

conformer,shape,energy above the lowest (kcal/mol)
1,C1-S2-C5-C6 -83°; N9-C10-O11-H20 -1°,0.00
2,C1-S2-C5-C6 -80°; N9-C10-O11-H20 -179°,6.72

### CS(=O)(=O)c1nc2ccc(C3CC3)cc2[nH]1

conformer,shape,energy above the lowest (kcal/mol)
1,C1-S2-C5-N6 -49°; C9-C10-C11-C12 -145°,0.00
2,C1-S2-C5-N6 49°; C9-C10-C11-C12 140°,0.54
3,C1-S2-C5-N6 50°; C9-C10-C11-C12 -146°,0.55
4,C1-S2-C5-N6 0°; C9-C10-C11-C12 -35°,0.81

### CS(=O)(=O)c1nc2ccc(O)cc2[nH]1

conformer,shape,energy above the lowest (kcal/mol)
1,C1-S2-C5-N6 -48°; C9-C10-O11-H20 -1°,0.00
2,C1-S2-C5-N6 -48°; C9-C10-O11-H20 -179°,0.21
3,C1-S2-C5-N6 0°; C9-C10-O11-H20 0°,1.04

### CSc1ccc2nc(C#N)[nH]c2c1

conformer,shape,energy above the lowest (kcal/mol)
1,C1-S2-C3-C4 -55°,0.00
2,C1-S2-C3-C4 112°,0.52

### CSc1ccc2nc(C(=O)O)[nH]c2c1

conformer,shape,energy above the lowest (kcal/mol)
1,C1-S2-C3-C4 -58°; N7-C8-C9-O10 -180°; C8-C9-O11-H20 0°; hydrogen bond O11-H···N7 2.15 Å,0.00
2,C1-S2-C3-C4 -118°; N7-C8-C9-O10 180°; C8-C9-O11-H20 0°; hydrogen bond O11-H···N7 2.15 Å,0.47
3,C1-S2-C3-C4 -57°; N7-C8-C9-O10 180°; C8-C9-O11-H20 180°,2.53
4,C1-S2-C3-C4 -114°; N7-C8-C9-O10 180°; C8-C9-O11-H20 -180°,3.01
5,C1-S2-C3-C4 56°; N7-C8-C9-O10 0°; C8-C9-O11-H20 180°,4.56